Calculated positions (Å) and forces (meV/Å, ±9), distorted molecules. Atoms in the order of the SMILES, hydrogens last

## CN(C)C[C@@H](CO)B(O)O

Energy above the relaxed shape: 5371 meV

| atom | x (Å) | y (Å) | z (Å) | Fx (meV/Å) | Fy (meV/Å) | Fz (meV/Å) |
| --- | --- | --- | --- | --- | --- | --- |
| C1 | 1.631 | 2.081 | 0.981 | -8222 | -427 | 2387 |
| N2 | 0.804 | 1.338 | -0.009 | 424 | -1849 | 2251 |
| C3 | 1.527 | 1.421 | -1.270 | -11660 | -1539 | 9 |
| C4 | 0.628 | -0.192 | 0.571 | 6936 | 2970 | -8494 |
| C5 | -0.311 | -0.920 | -0.156 | -4884 | -2661 | -4806 |
| C6 | -0.501 | -2.399 | 0.399 | 1885 | 789 | -5117 |
| O7 | -1.580 | -3.016 | -0.406 | 1533 | 4006 | 509 |
| B8 | -1.755 | -0.088 | -0.061 | 1879 | -1291 | 136 |
| O9 | -2.204 | 0.039 | 1.196 | -3111 | 1601 | 399 |
| O10 | -2.498 | 0.471 | -1.042 | 1532 | -1804 | -5060 |
| H11 | 2.466 | 1.687 | 1.269 | 5529 | -2227 | 800 |
| H12 | 1.605 | 3.079 | 0.717 | 524 | 2034 | -488 |
| H13 | 1.019 | 2.018 | 2.096 | 1259 | 403 | -2947 |
| H14 | 2.341 | 1.039 | -1.308 | 10474 | -4383 | 94 |
| H15 | 1.478 | 2.357 | -1.570 | 83 | 4392 | -1483 |
| H16 | 0.911 | 0.798 | -2.020 | 722 | 1037 | 784 |
| H17 | 1.693 | -0.621 | 0.483 | -988 | 203 | -256 |
| H18 | 0.593 | -0.088 | 1.493 | -1684 | 1001 | 8474 |
| H19 | -0.175 | -1.075 | -1.346 | 558 | 623 | 2549 |
| H20 | 0.515 | -2.971 | 0.183 | -2135 | 973 | 1012 |
| H21 | -0.715 | -2.084 | 1.345 | -936 | -975 | 3180 |
| H22 | -1.600 | -3.867 | -0.108 | -397 | -3506 | 1004 |
| H23 | -3.111 | 0.515 | 1.081 | 2308 | -1184 | 781 |
| H24 | -2.125 | 0.089 | -2.028 | -1627 | 1815 | 4282 |

## CC(C)C(=O)CCC(=O)[SiH3]

Energy above the relaxed shape: 9246 meV

| atom | x (Å) | y (Å) | z (Å) | Fx (meV/Å) | Fy (meV/Å) | Fz (meV/Å) |
| --- | --- | --- | --- | --- | --- | --- |
| C1 | 1.699 | -2.720 | 0.462 | 3072 | 818 | 5696 |
| C2 | 0.420 | -1.946 | -0.016 | 9108 | -7941 | -4476 |
| C3 | 0.767 | -2.139 | -1.421 | -2588 | 13179 | -1084 |
| C4 | 0.166 | -0.938 | 0.712 | 2860 | 18392 | 1997 |
| O5 | 1.177 | 0.085 | 0.854 | -4002 | -5156 | 328 |
| C6 | -1.226 | -0.211 | 0.659 | 1862 | -22 | 2600 |
| C7 | -1.339 | 1.377 | 0.885 | -4484 | -4453 | -8324 |
| C8 | -0.854 | 2.171 | -0.322 | 369 | -6008 | -5001 |
| O9 | -0.706 | 1.528 | -1.497 | -682 | 2884 | 4984 |
| Si10 | -0.505 | 3.910 | -0.226 | 2496 | 2942 | -247 |
| H11 | 1.991 | -3.695 | 0.011 | -869 | 832 | -75 |
| H12 | 2.755 | -2.027 | 0.484 | -3255 | -1715 | -188 |
| H13 | 1.459 | -2.956 | 1.678 | 1121 | 364 | -2959 |
| H14 | -0.202 | -2.563 | 0.263 | -7078 | -6784 | 2025 |
| H15 | 0.719 | -2.894 | -2.014 | 572 | -5442 | -2466 |
| H16 | 1.530 | -1.261 | -1.478 | -113 | -2381 | -937 |
| H17 | -0.068 | -1.419 | -2.005 | 1355 | -1589 | 814 |
| H18 | -1.656 | -0.507 | -0.243 | -1017 | -485 | -1390 |
| H19 | -1.620 | -0.757 | 1.505 | -1572 | 262 | 239 |
| H20 | -0.860 | 1.623 | 1.638 | 4045 | 2518 | 7426 |
| H21 | -2.450 | 1.555 | 0.908 | 1003 | 111 | 516 |
| H22 | 1.022 | 4.132 | 0.346 | -2073 | -336 | -485 |
| H23 | -0.447 | 4.550 | -1.647 | -437 | -462 | 1350 |
| H24 | -1.545 | 4.325 | 0.766 | 310 | 469 | -344 |

## CSCC(=O)C(=O)CBr

Energy above the relaxed shape: 1032 meV

| atom | x (Å) | y (Å) | z (Å) | Fx (meV/Å) | Fy (meV/Å) | Fz (meV/Å) |
| --- | --- | --- | --- | --- | --- | --- |
| C1 | 1.926 | 0.403 | -1.456 | 4 | -17 | 11 |
| S2 | 1.140 | 1.649 | -0.421 | 6 | 6 | 3 |
| C3 | -0.593 | 1.321 | -0.828 | -13 | 9 | 22 |
| C4 | -0.893 | -0.033 | -0.269 | 5 | -40 | -8 |
| O5 | -0.940 | -1.048 | -0.927 | -3 | -19 | -24 |
| C6 | -1.122 | -0.114 | 1.248 | -104 | 77 | 401 |
| O7 | -1.541 | 0.840 | 1.858 | 23 | 19 | -103 |
| C8 | -0.878 | -1.457 | 1.882 | -1118 | -30 | 3940 |
| Br9 | 1.041 | -1.750 | 1.915 | -122 | 17 | 27 |
| H10 | 1.688 | 0.569 | -2.504 | -3 | 1 | -4 |
| H11 | 1.630 | -0.602 | -1.159 | 3 | 10 | -8 |
| H12 | 2.997 | 0.517 | -1.307 | 4 | 0 | 2 |
| H13 | -1.174 | 2.090 | -0.325 | 6 | -1 | -3 |
| H14 | -0.755 | 1.338 | -1.903 | -8 | -6 | 5 |
| H15 | -1.299 | -2.260 | 1.288 | -88 | -75 | 217 |
| H16 | -1.336 | -1.462 | 3.213 | 1410 | 48 | -4477 |

## COC(=O)/C=C\[C@@H](O)[C@@H]1CO1

Energy above the relaxed shape: 3642 meV

| atom | x (Å) | y (Å) | z (Å) | Fx (meV/Å) | Fy (meV/Å) | Fz (meV/Å) |
| --- | --- | --- | --- | --- | --- | --- |
| C1 | -3.408 | -1.190 | 1.410 | -3378 | -411 | 1413 |
| O2 | -2.089 | -1.308 | 1.717 | 997 | 159 | 1379 |
| C3 | -1.367 | -0.578 | 0.963 | 5681 | 754 | -6268 |
| O4 | -1.638 | -0.108 | -0.214 | -222 | -1173 | 4967 |
| C5 | 0.224 | -0.749 | 1.323 | -9340 | -3466 | 2887 |
| C6 | 1.081 | 0.012 | 0.876 | 2416 | 2740 | -872 |
| C7 | 0.944 | 1.056 | -0.042 | 3922 | -1355 | -6223 |
| O8 | 2.022 | 1.891 | -0.032 | 1423 | -2432 | 7308 |
| C9 | 0.961 | 0.428 | -1.516 | 5533 | 2730 | -53 |
| C10 | 2.301 | 0.198 | -2.222 | -2556 | -1089 | -1310 |
| O11 | 1.548 | 1.431 | -2.531 | 89 | -2211 | 1485 |
| H12 | -3.743 | -0.151 | 1.479 | 87 | -154 | -339 |
| H13 | -3.906 | -1.738 | 2.234 | -103 | 159 | -789 |
| H14 | -3.610 | -1.619 | 0.451 | -334 | -102 | -490 |
| H15 | 0.324 | -1.436 | 2.140 | 507 | -378 | 17 |
| H16 | 1.990 | -0.111 | 1.285 | 3506 | -210 | 906 |
| H17 | 0.181 | 1.636 | -0.135 | -5620 | 2843 | 685 |
| H18 | 2.231 | 2.378 | -0.723 | 485 | 2996 | -5455 |
| H19 | 0.196 | -0.078 | -1.897 | -3296 | -1744 | -1187 |
| H20 | 2.273 | -0.603 | -3.124 | 269 | 2020 | 2245 |
| H21 | 3.214 | 0.266 | -1.637 | -66 | 325 | -306 |